Conformers, calculated (isolated molecules, atoms numbered as in the SMILES, hydrogens last, machine-learned potential, ±0.4 kJ/mol):

CC(C)(C)[C@@](N)(C#N)CC(F)F:

{"conformer": "1", "shape": "C1-C2-C5-N6 -53°; C2-C5-N6-H22 69°; C2-C5-C9-C10 -164°; C5-C9-C10-F11 179°", "relative_energy_kj_per_mol": 0.0}
{"conformer": "2", "shape": "C1-C2-C5-N6 -59°; C2-C5-N6-H22 173°; C2-C5-C9-C10 -168°; C5-C9-C10-F11 179°", "relative_energy_kj_per_mol": 11.0}
{"conformer": "3", "shape": "C1-C2-C5-N6 67°; C2-C5-N6-H22 67°; C2-C5-C9-C10 94°; C5-C9-C10-F11 -161°", "relative_energy_kj_per_mol": 11.7}
{"conformer": "4", "shape": "C1-C2-C5-N6 -49°; C2-C5-N6-H22 65°; C2-C5-C9-C10 -66°; C5-C9-C10-F11 91°", "relative_energy_kj_per_mol": 14.7}
{"conformer": "5", "shape": "C1-C2-C5-N6 71°; C2-C5-N6-H22 69°; C2-C5-C9-C10 -56°; C5-C9-C10-F11 -57°", "relative_energy_kj_per_mol": 19.2}

CC(C)(C)[C@@](N)(C#N)CC1CCC1:

{"conformer": "1", "shape": "C1-C2-C5-N6 -53°; C2-C5-N6-H23 67°; C2-C5-C9-C10 -173°; C5-C9-C10-C11 -77°", "relative_energy_kj_per_mol": 0.0}
{"conformer": "2", "shape": "C1-C2-C5-N6 -62°; C2-C5-N6-H23 -78°; C2-C5-C9-C10 180°; C5-C9-C10-C11 177°", "relative_energy_kj_per_mol": 9.2}
{"conformer": "3", "shape": "C1-C2-C5-N6 -47°; C2-C5-N6-H23 70°; C2-C5-C9-C10 -59°; C5-C9-C10-C11 -64°", "relative_energy_kj_per_mol": 9.7}
{"conformer": "4", "shape": "C1-C2-C5-N6 72°; C2-C5-N6-H23 67°; C2-C5-C9-C10 -64°; C5-C9-C10-C11 100°", "relative_energy_kj_per_mol": 12.0}
{"conformer": "5", "shape": "C1-C2-C5-N6 68°; C2-C5-N6-H23 69°; C2-C5-C9-C10 91°; C5-C9-C10-C11 -176°", "relative_energy_kj_per_mol": 13.0}

CC(C)(C)[C@@](N)(C#N)CO:

{"conformer": "1", "shape": "C1-C2-C5-N6 -54°; C2-C5-N6-H20 -169°; C2-C5-C9-O10 -178°; C5-C9-O10-H24 71°", "relative_energy_kj_per_mol": 0.0}
{"conformer": "2", "shape": "C1-C2-C5-N6 175°; C2-C5-N6-H20 166°; C2-C5-C9-O10 67°; C5-C9-O10-H24 42°; hydrogen bond O10-H···N6 2.24 Å", "relative_energy_kj_per_mol": 8.1}
{"conformer": "3", "shape": "C1-C2-C5-N6 -175°; C2-C5-N6-H20 72°; C2-C5-C9-O10 180°; C5-C9-O10-H24 176°", "relative_energy_kj_per_mol": 8.4}
{"conformer": "4", "shape": "C1-C2-C5-N6 59°; C2-C5-N6-H20 -64°; C2-C5-C9-O10 179°; C5-C9-O10-H24 74°", "relative_energy_kj_per_mol": 10.2}

CC(C)(C)C[C@@](N)(C#N)B(O)O:

{"conformer": "1", "shape": "C1-C2-C5-C6 44°; C2-C5-C6-N7 -81°; C5-C6-N7-H24 170°; C5-C6-B10-O11 98°; C6-B10-O11-H26 3°; hydrogen bond O11-H···N7 2.13 Å", "relative_energy_kj_per_mol": 0.0}
{"conformer": "2", "shape": "C1-C2-C5-C6 -62°; C2-C5-C6-N7 64°; C5-C6-N7-H24 152°; C5-C6-B10-O11 -65°; C6-B10-O11-H26 -180°; hydrogen bond O12-H···N7 2.13 Å", "relative_energy_kj_per_mol": 1.3}
{"conformer": "3", "shape": "C1-C2-C5-C6 74°; C2-C5-C6-N7 -175°; C5-C6-N7-H24 56°; C5-C6-B10-O11 74°; C6-B10-O11-H26 8°; hydrogen bond O11-H···N7 2.27 Å", "relative_energy_kj_per_mol": 3.6}